# Computed geometry and vibrations (gas phase, Å, at the energy minimum)

## NC(=O)[C@@H](O)C(=O)CC(F)(F)F, C5H6F3NO3

18
NC(=O)[C@@H](O)C(=O)CC(F)(F)F
N -0.122 2.415 1.663
C 0.371 1.603 0.714
O 0.918 1.974 -0.308
C 0.181 0.108 1.015
O -0.365 -0.110 2.283
C -0.720 -0.519 -0.045
O -1.776 -0.995 0.305
C -0.269 -0.538 -1.486
C 0.570 -1.756 -1.787
F -0.091 -2.891 -1.550
F 1.686 -1.787 -1.046
F 0.940 -1.764 -3.068
H 0.009 3.405 1.566
H -0.486 2.014 2.508
H 1.173 -0.344 0.933
H -1.200 -0.578 2.130
H -1.148 -0.581 -2.124
H 0.330 0.344 -1.703

Harmonic vibrations (cm^-1): 23, 51, 58, 91, 135, 187, 267, 312, 329, 360, 370, 416, 467, 531, 536, 542, 550, 554, 645, 662, 708, 757, 842, 907, 931, 970, 1078, 1104, 1151, 1191, 1215, 1256, 1284, 1321, 1334, 1373, 1398, 1427, 1476, 1600, 1765, 1773, 3058, 3089, 3162, 3599, 3677, 3742
Zero-point energy: 324.6 kJ/mol
Entropy at 298.15 K (vibrations below 60 cm^-1 counted as 60): 450.8 J/(mol K)
Rotational constants (GHz): 1.646, 0.578, 0.499

## CN(C)CC(=O)/C=C/CC(F)(F)F, C8H12F3NO

25
CN(C)CC(=O)/C=C/CC(F)(F)F
C -3.102 0.994 -1.277
N -1.761 0.518 -0.991
C -1.451 -0.643 -1.812
C -0.789 1.569 -1.218
C 0.591 1.211 -0.696
O 1.590 1.536 -1.302
C 0.647 0.483 0.601
C 1.814 0.064 1.093
C 1.945 -0.667 2.389
C 2.548 -2.037 2.213
F 3.766 -1.976 1.662
F 2.674 -2.661 3.390
F 1.796 -2.816 1.429
H -3.819 0.198 -1.082
H -3.338 1.838 -0.631
H -3.218 1.313 -2.324
H -2.164 -1.437 -1.603
H -1.489 -0.410 -2.887
H -0.453 -1.012 -1.578
H -1.110 2.462 -0.673
H -0.684 1.842 -2.277
H -0.291 0.290 1.105
H 2.717 0.263 0.528
H 0.977 -0.795 2.871
H 2.603 -0.127 3.072

Harmonic vibrations (cm^-1): 16, 35, 50, 73, 88, 103, 146, 217, 250, 256, 260, 292, 352, 373, 382, 409, 442, 486, 543, 556, 600, 655, 675, 824, 846, 894, 898, 958, 992, 1018, 1071, 1075, 1080, 1123, 1137, 1169, 1184, 1206, 1209, 1285, 1296, 1303, 1313, 1322, 1343, 1380, 1406, 1447, 1466, 1475, 1484, 1492, 1505, 1507, 1519, 1693, 1758, 2952, 2957, 2973, 3050, 3067, 3080, 3080, 3126, 3128, 3129, 3174, 3192
Zero-point energy: 519.4 kJ/mol
Entropy at 298.15 K (vibrations below 60 cm^-1 counted as 60): 499.3 J/(mol K)
Rotational constants (GHz): 1.490, 0.314, 0.289

## CN(C)CC(=O)/C=C\CC(F)(F)F, C8H12F3NO

25
CN(C)CC(=O)/C=C\CC(F)(F)F
C -1.081 -1.028 -1.935
N -1.333 0.392 -1.743
C -2.104 0.922 -2.853
C -0.082 1.111 -1.606
C 0.655 0.768 -0.325
O 1.868 0.663 -0.319
C -0.167 0.617 0.895
C 0.298 0.126 2.051
C 1.694 -0.356 2.305
C 1.756 -1.242 3.517
F 1.362 -0.603 4.629
F 2.998 -1.684 3.735
F 0.967 -2.317 3.388
H -0.536 -1.431 -1.082
H -0.496 -1.224 -2.845
H -2.029 -1.557 -2.010
H -3.047 0.382 -2.929
H -1.574 0.827 -3.812
H -2.321 1.974 -2.681
H -0.301 2.182 -1.567
H 0.611 0.941 -2.443
H -1.207 0.897 0.814
H -0.391 0.063 2.885
H 2.370 0.483 2.473
H 2.091 -0.906 1.456

Harmonic vibrations (cm^-1): 6, 29, 52, 83, 91, 127, 157, 179, 254, 256, 303, 329, 361, 381, 386, 409, 444, 487, 537, 561, 614, 639, 720, 758, 834, 884, 897, 931, 996, 1012, 1057, 1071, 1076, 1123, 1130, 1158, 1190, 1206, 1217, 1258, 1289, 1300, 1301, 1314, 1379, 1390, 1446, 1449, 1459, 1467, 1484, 1493, 1504, 1507, 1518, 1674, 1744, 2952, 2956, 2970, 3050, 3078, 3079, 3080, 3125, 3128, 3134, 3168, 3205
Zero-point energy: 519.5 kJ/mol
Entropy at 298.15 K (vibrations below 60 cm^-1 counted as 60): 494.3 J/(mol K)
Rotational constants (GHz): 1.885, 0.293, 0.283

## C=CCN/C=C/SC, C6H11NS

19
C=CCN/C=C/SC
C -0.274 2.919 -2.564
C 0.250 1.739 -2.238
C -0.197 0.935 -1.061
N 0.906 0.737 -0.142
C 0.712 0.009 1.010
C -0.364 -0.744 1.305
S -0.449 -1.607 2.828
C -0.248 -3.311 2.260
H -1.070 3.358 -1.977
H 0.072 3.470 -3.427
H 1.050 1.315 -2.833
H -1.050 1.421 -0.571
H -0.533 -0.050 -1.393
H 1.512 1.534 -0.040
H 1.535 0.051 1.712
H -1.218 -0.804 0.643
H -0.333 -3.952 3.135
H 0.729 -3.447 1.802
H -1.030 -3.572 1.552

Harmonic vibrations (cm^-1): 50, 51, 92, 111, 144, 176, 282, 286, 311, 380, 432, 482, 614, 658, 726, 780, 888, 940, 952, 967, 972, 991, 995, 1022, 1057, 1171, 1229, 1261, 1281, 1316, 1330, 1350, 1370, 1464, 1473, 1490, 1512, 1518, 1666, 1699, 2991, 3042, 3049, 3134, 3140, 3146, 3163, 3173, 3183, 3241, 3612
Zero-point energy: 420.8 kJ/mol
Entropy at 298.15 K (vibrations below 60 cm^-1 counted as 60): 420.5 J/(mol K)
Rotational constants (GHz): 6.365, 0.533, 0.528

## C=CCN/C=C\SC, C6H11NS

19
C=CCN/C=C\SC
C -1.889 -1.187 -1.492
C -1.142 -2.166 -0.987
C 0.081 -1.961 -0.135
N 0.428 -0.584 0.134
C -0.306 0.120 1.056
C -0.438 1.459 1.092
S 0.267 2.477 -0.155
C 1.996 2.513 0.386
H -1.662 -0.145 -1.307
H -2.753 -1.408 -2.102
H -1.402 -3.200 -1.188
H -0.057 -2.466 0.824
H 0.935 -2.447 -0.610
H 0.669 -0.031 -0.679
H -0.764 -0.487 1.829
H -0.989 1.925 1.894
H 2.390 1.503 0.467
H 2.556 3.061 -0.370
H 2.082 3.023 1.341

Harmonic vibrations (cm^-1): 42, 52, 87, 138, 165, 200, 223, 302, 353, 475, 553, 578, 656, 693, 720, 732, 789, 908, 944, 951, 968, 976, 993, 1020, 1050, 1119, 1196, 1243, 1318, 1334, 1346, 1368, 1398, 1455, 1469, 1474, 1486, 1493, 1670, 1696, 3035, 3046, 3072, 3140, 3145, 3146, 3155, 3166, 3210, 3243, 3525
Zero-point energy: 421.8 kJ/mol
Entropy at 298.15 K (vibrations below 60 cm^-1 counted as 60): 413.3 J/(mol K)
Rotational constants (GHz): 3.359, 0.864, 0.807